Isomers (computed, isolated molecules, 298.15 K)

C10H13NO (±0.2 kcal/mol):

isomer: ΔH relative to the lowest isomer listed (kcal/mol)
C=CC/C=C/OCC(=C)CC#N: 0.0
C=CC/C=C\OCC(=C)CC#N: 0.1

C11H19N3O6S2 (±0.3 kcal/mol):

COC(=O)OCCc1nc(NC[C@@H]([C@H](C)O)S(C)(=O)=O)ns1: 0.0
COC(=O)OCCc1nc(NC[C@@H]([C@@H](C)O)S(C)(=O)=O)ns1: 0.8

C11H9F5O (±0.3 kcal/mol):

O[C@@H](/C=C/C(F)F)c1ccc(C(F)(F)F)cc1: 0.0
O[C@@H](/C=C\C(F)F)c1ccc(C(F)(F)F)cc1: 2.2

C7H7N3O3S (±0.6 kcal/mol):

CS(=O)(=O)c1cc(C#N)nc(CO)n1: 0.0
N#Cc1sc(CCCO)nc1[N+](=O)[O-]: 52.1